Computed positions (Å), displacements from the relaxed shape (Å), forces (eV/Å, ±0.009) and work on the way back, half of force times distance (eV), distorted molecules. Atoms in the order of the SMILES, hydrogens last

CC(=O)C[C@H](O)Cc1ccco1:

{"atoms": ["C", "C", "O", "C", "C", "O", "C", "C", "C", "C", "C", "O", "H", "H", "H", "H", "H", "H", "H", "H", "H", "H", "H", "H"],
 "positions": [[2.064, -2.809, -0.189], [0.635, -2.4, -0.414], [-0.261, -3.221, -0.457], [0.37, -0.923, -0.59], [-1.111, -0.587, -0.655], [-1.732, -1.227, -1.754], [-1.479, 0.814, -0.562], [-0.757, 1.74, 0.225], [0.192, 2.71, 0.236], [0.34, 3.122, 1.601], [-0.529, 2.368, 2.314], [-1.207, 1.517, 1.495], [2.69, -2.435, -1.0], [2.433, -2.36, 0.734], [2.137, -3.89, -0.129], [0.867, -0.598, -1.509], [0.854, -0.384, 0.23], [-1.581, -0.904, 0.281], [-1.644, -2.172, -1.588], [-0.919, 1.209, -1.802], [-2.426, 1.066, -0.909], [0.716, 3.086, -0.625], [0.998, 3.876, 1.994], [-0.778, 2.315, 3.357]],
 "displacements": [[0.0, 0.0, 0.0], [0.0, 0.0, 0.0], [0.0, 0.0, 0.0], [0.0, 0.0, 0.0], [0.0, 0.0, 0.0], [0.0, 0.0, 0.0], [-0.13, -0.091, 0.285], [0.0, 0.0, 0.0], [0.0, 0.0, 0.0], [0.0, 0.0, 0.0], [0.0, 0.0, 0.0], [0.0, 0.0, 0.0], [0.0, 0.0, 0.0], [0.0, 0.0, 0.0], [0.0, 0.0, 0.0], [0.0, 0.0, 0.0], [0.0, 0.0, 0.0], [0.0, 0.0, 0.0], [0.0, 0.0, 0.0], [0.0, 0.0, 0.0], [0.0, 0.0, 0.0], [0.0, 0.0, 0.0], [0.0, 0.0, 0.0], [0.0, 0.0, 0.0]],
 "forces": [[0.007, 0.035, -0.01], [-0.137, -0.08, 0.0], [0.065, 0.023, -0.02], [-0.109, 0.342, 0.043], [-0.407, -2.156, 1.745], [0.003, 0.62, 0.041], [3.66, 2.293, -8.748], [-0.237, 0.118, 2.295], [0.018, -0.079, -0.406], [-0.081, -0.09, -0.034], [-0.131, -0.121, 0.145], [0.54, 0.859, 1.584], [-0.004, -0.002, 0.011], [0.001, -0.006, -0.001], [-0.007, 0.015, -0.001], [-0.011, 0.055, -0.045], [0.024, -0.003, -0.007], [0.163, -1.231, 0.198], [0.031, 0.023, 0.1], [-1.353, -0.761, 2.669], [-2.054, 0.108, 0.433], [-0.011, -0.007, 0.01], [0.005, 0.008, -0.036], [0.024, 0.038, 0.034]],
 "work": [[0.0], [0.0], [0.0], [0.0], [0.0], [0.0], [1.589], [0.0], [0.0], [0.0], [0.0], [0.0], [0.0], [0.0], [0.0], [0.0], [0.0], [0.0], [0.0], [0.0], [0.0], [0.0], [0.0], [0.0]]}

Sum of the work: 1.589 eV. Energy above the relaxed shape: 2.015 eV

C=CO[C@H](/C=C/[S@@](C)=O)CCl:

{"atoms": ["C", "C", "O", "C", "C", "C", "S", "C", "O", "C", "Cl", "H", "H", "H", "H", "H", "H", "H", "H", "H", "H", "H"],
 "positions": [[2.389, -0.443, -0.601], [1.441, -0.14, -1.817], [0.314, 0.43, -1.848], [0.038, 1.488, -0.621], [-0.514, 0.605, 0.505], [-0.9, -0.54, 0.28], [-1.687, -1.333, 1.703], [-0.434, -2.642, 2.022], [-1.766, -0.446, 2.71], [-0.907, 2.434, -1.265], [-0.106, 3.55, -2.425], [2.157, 0.102, 0.217], [3.398, -0.857, -0.761], [1.571, -0.71, -2.744], [0.887, 1.958, -0.376], [-0.787, 1.187, 1.403], [-0.873, -1.192, -0.546], [0.366, -1.988, 2.243], [-0.86, -3.09, 2.812], [-0.425, -3.125, 1.2], [-1.738, 2.036, -1.744], [-1.232, 3.037, -0.423]],
 "displacements": [[0.055, -0.147, 0.128], [-0.055, 0.032, -0.059], [-0.028, -0.114, -0.03], [-0.002, 0.106, 0.099], [0.081, -0.036, 0.086], [0.098, 0.083, -0.066], [0.105, 0.022, -0.051], [0.091, -0.038, -0.008], [-0.075, -0.062, -0.157], [0.017, -0.002, -0.035], [0.029, 0.022, -0.033], [-0.016, -0.061, -0.016], [0.176, 0.036, 0.106], [-0.101, -0.046, -0.041], [-0.067, 0.082, -0.001], [-0.046, 0.013, 0.049], [0.031, 0.043, -0.005], [-0.048, 0.108, 0.009], [-0.018, 0.103, -0.075], [0.022, 0.112, 0.053], [0.021, 0.076, -0.009], [0.057, -0.007, -0.016]],
 "forces": [[-2.75, 0.123, -7.171], [6.451, -3.99, 3.767], [-2.591, 4.008, 2.398], [-2.779, -4.719, -2.934], [1.64, 8.679, -0.522], [-2.36, -7.12, 1.56], [-1.183, -7.27, -8.61], [-0.566, 6.316, 2.596], [0.029, 6.88, 8.16], [1.092, 1.574, 1.364], [-0.095, -0.384, 0.311], [-0.362, 1.439, 2.719], [-0.92, 0.239, -0.103], [0.482, 0.182, 0.267], [3.457, 1.408, 0.645], [0.43, -0.753, -0.079], [0.396, -0.176, -1.073], [1.532, -0.222, 0.318], [-0.974, -1.944, 2.75], [0.671, -3.697, -5.507], [-1.218, -1.051, -0.76], [-0.384, 0.479, -0.097]],
 "work": [[0.544], [0.352], [0.228], [0.393], [0.112], [0.463], [-0.077], [0.156], [0.855], [0.016], [0.011], [0.063], [0.082], [0.034], [0.058], [0.017], [-0.005], [0.047], [0.194], [0.346], [0.049], [0.012]]}

Sum of the work: 3.950 eV. Energy above the relaxed shape: 4.194 eV

Cc1ccc([C@H](O)S)cc1:

{"atoms": ["C", "C", "C", "C", "C", "C", "O", "S", "C", "C", "H", "H", "H", "H", "H", "H", "H", "H", "H", "H"],
 "positions": [[-1.559, -2.225, -1.739], [-0.806, -1.217, -0.989], [-0.875, 0.069, -1.44], [-0.187, 1.031, -0.673], [0.6, 0.709, 0.33], [1.273, 1.838, 1.222], [2.485, 1.303, 1.733], [0.17, 2.773, 2.324], [0.691, -0.53, 0.725], [-0.085, -1.503, 0.098], [-1.117, -3.229, -1.717], [-1.695, -2.009, -2.822], [-2.599, -2.355, -1.233], [-1.501, 0.345, -2.334], [-0.334, 2.085, -1.04], [1.665, 2.67, 0.405], [2.75, 1.941, 2.401], [-0.251, 1.561, 2.922], [1.299, -0.816, 1.669], [0.079, -2.578, 0.344]],
 "displacements": [[0.037, 0.053, 0.011], [0.011, 0.001, 0.035], [0.016, -0.05, -0.023], [0.009, -0.073, 0.057], [0.005, -0.065, -0.037], [-0.045, -0.018, 0.103], [0.059, 0.006, -0.048], [-0.039, 0.029, 0.053], [0.007, 0.027, -0.038], [-0.067, 0.035, 0.028], [-0.019, 0.015, -0.03], [0.024, 0.015, -0.02], [-0.008, 0.035, 0.086], [-0.003, -0.046, -0.063], [-0.063, -0.052, 0.006], [0.036, 0.03, -0.019], [0.012, -0.003, -0.017], [0.028, -0.078, 0.073], [-0.016, 0.006, 0.07], [0.016, -0.007, -0.04]],
 "forces": [[-2.289, -1.842, -0.168], [-1.308, -0.145, -2.261], [-0.085, 2.073, 0.016], [-3.027, 2.536, -4.997], [1.995, 4.682, 3.489], [1.547, 1.261, -4.557], [-0.998, 0.27, 0.857], [0.056, -2.4, 0.504], [0.92, -5.052, 3.55], [2.469, -2.156, 1.774], [0.092, 0.217, 0.223], [-0.045, 0.213, 0.893], [1.513, 0.219, -1.094], [0.857, -0.248, 1.151], [0.452, -0.977, 0.76], [-1.365, -1.581, 1.89], [0.313, -0.131, 0.123], [0.221, 1.548, -0.406], [-0.942, 0.538, -1.886], [-0.377, 0.972, 0.141]],
 "work": [[0.092], [0.047], [0.053], [0.249], [0.212], [0.281], [0.049], [0.023], [0.132], [0.096], [0.003], [0.008], [0.049], [0.032], [-0.013], [0.066], [-0.001], [0.072], [0.057], [0.009]]}

Sum of the work: 1.514 eV. Energy above the relaxed shape: 1.529 eV

CS(=O)(=O)/C=C(\O)Cc1ccc(F)cc1:

{"atoms": ["C", "S", "O", "O", "C", "C", "O", "C", "C", "C", "C", "C", "F", "C", "C", "H", "H", "H", "H", "H", "H", "H", "H", "H", "H", "H"],
 "positions": [[2.583, -0.637, 2.456], [1.73, 0.861, 2.291], [2.7, 1.991, 2.056], [0.786, 1.004, 3.474], [0.824, 0.665, 0.847], [0.969, 1.389, -0.31], [1.914, 2.296, -0.387], [0.172, 1.197, -1.457], [-0.895, 0.067, -1.455], [-0.669, -1.183, -1.786], [-1.644, -2.146, -1.748], [-2.797, -1.816, -1.214], [-3.783, -2.831, -1.089], [-3.175, -0.549, -0.784], [-2.167, 0.375, -0.881], [3.229, -0.527, 3.386], [1.883, -1.479, 2.572], [3.312, -0.772, 1.577], [-0.072, -0.075, 0.963], [2.356, 2.409, 0.409], [0.752, 1.0, -2.326], [-0.358, 2.223, -1.715], [0.336, -1.361, -2.138], [-1.317, -3.16, -1.993], [-4.119, -0.375, -0.32], [-2.444, 1.449, -0.563]],
 "displacements": [[-0.045, -0.022, -0.018], [0.037, -0.012, -0.027], [0.06, 0.048, -0.015], [-0.043, 0.049, 0.019], [0.064, 0.006, -0.036], [0.005, 0.02, -0.062], [0.013, -0.002, 0.038], [0.05, -0.007, 0.026], [0.034, -0.068, -0.055], [-0.023, -0.013, 0.011], [-0.045, 0.029, -0.056], [0.046, 0.035, -0.032], [-0.011, -0.017, -0.011], [-0.011, 0.018, -0.005], [0.028, -0.048, 0.011], [0.022, -0.013, -0.004], [-0.057, -0.027, 0.019], [0.031, -0.055, -0.036], [-0.023, -0.024, 0.012], [-0.03, 0.005, -0.01], [-0.058, -0.006, -0.018], [-0.029, 0.047, -0.027], [0.003, 0.046, 0.056], [0.077, 0.029, 0.007], [0.029, -0.017, 0.067], [-0.017, 0.017, 0.014]],
 "forces": [[2.533, -0.791, 0.295], [-1.668, 3.488, 2.493], [-1.423, -2.381, 0.516], [2.711, -0.7, -3.258], [-2.584, -1.571, -0.501], [1.605, -0.984, 4.34], [-1.181, 0.69, -4.269], [-3.916, 0.744, -2.984], [-1.342, 4.724, 2.728], [2.246, -1.171, -1.544], [2.686, -2.193, -0.658], [-4.875, -1.579, 1.063], [1.395, 1.394, -0.176], [1.215, -0.666, -0.096], [-0.458, 2.745, 0.011], [-0.937, -0.168, -1.028], [0.269, 0.462, -0.142], [-1.335, 0.188, 1.181], [1.908, 1.466, -0.264], [1.487, 0.205, 3.024], [1.027, 0.072, -0.654], [0.928, -1.908, 0.561], [0.06, -0.706, -0.193], [-0.779, 0.276, 0.013], [-0.419, 0.131, 0.034], [0.85, -1.765, -0.489]],
 "work": [[0.051], [0.085], [0.104], [0.106], [0.078], [0.14], [0.089], [0.139], [0.258], [0.027], [0.074], [0.157], [0.019], [0.012], [0.072], [0.007], [0.015], [0.047], [0.041], [0.037], [0.024], [0.066], [0.022], [0.026], [0.006], [0.026]]}

Sum of the work: 1.730 eV. Energy above the relaxed shape: 1.761 eV